# Reaction enthalpies from bond strengths, computed (isolated molecules, 298.15 K, bond dissociation enthalpies in kJ/mol, from a machine-learned potential, ±2 kJ/mol)

NCc1cc(C2CC2)on1 + water, O → hydroxylamine, NO + Cc1cc(C2CC2)on1
Broken: N-C in NCc1cc(C2CC2)on1 319.3, O-H in water, O 496.4
Formed: N-O in hydroxylamine, NO 265.9, C-H in Cc1cc(C2CC2)on1 386.7
ΔH = 815.7 - 652.6 = 163.1 kJ/mol